Enthalpies of homolysis, calculated (isolated molecules, 298.15 K, machine-learned potential, ±0.5 kcal/mol):

Nc1cccc(C(=O)CS)c1:

{"bond": "C-S", "radicals_formed": "[CH2]C(=O)c1cccc(N)c1 + sulfanyl radical ([SH])", "enthalpy_of_homolysis_kcal_per_mol": 68.2}
{"bond": "C-C", "radicals_formed": "Nc1cccc([C]=O)c1 + [CH2]S", "enthalpy_of_homolysis_kcal_per_mol": 77.1}
{"bond": "C-H", "radicals_formed": "Nc1cccc(C(=O)[CH]S)c1 + hydrogen atom ([H])", "enthalpy_of_homolysis_kcal_per_mol": 81.2}
{"bond": "S-H", "radicals_formed": "Nc1cccc(C(=O)C[S])c1 + hydrogen atom ([H])", "enthalpy_of_homolysis_kcal_per_mol": 87.7}
{"bond": "N-H", "radicals_formed": "[NH]c1cccc(C(=O)CS)c1 + hydrogen atom ([H])", "enthalpy_of_homolysis_kcal_per_mol": 92.2}
{"bond": "C-C", "radicals_formed": "Nc1c[c]ccc1 + O=[C]CS", "enthalpy_of_homolysis_kcal_per_mol": 98.4}
{"bond": "C-N", "radicals_formed": "amino radical ([NH2]) + O=C(CS)c1c[c]ccc1", "enthalpy_of_homolysis_kcal_per_mol": 105.0}
{"bond": "C-H", "radicals_formed": "Nc1[c]c(C(=O)CS)ccc1 + hydrogen atom ([H])", "enthalpy_of_homolysis_kcal_per_mol": 112.6}
{"bond": "C-H", "radicals_formed": "Nc1cc[c]c(C(=O)CS)c1 + hydrogen atom ([H])", "enthalpy_of_homolysis_kcal_per_mol": 112.8}
{"bond": "C-H", "radicals_formed": "Nc1c[c]cc(C(=O)CS)c1 + hydrogen atom ([H])", "enthalpy_of_homolysis_kcal_per_mol": 112.9}
{"bond": "C-H", "radicals_formed": "Nc1[c]ccc(C(=O)CS)c1 + hydrogen atom ([H])", "enthalpy_of_homolysis_kcal_per_mol": 113.4}

COC(CCl)(NC(C)=O)OC:

{"bond": "C-O", "radicals_formed": "methoxy radical (C[O]) + CO[C](CCl)NC(C)=O", "enthalpy_of_homolysis_kcal_per_mol": 85.9}
{"bond": "C-Cl", "radicals_formed": "[CH2]C(NC(C)=O)(OC)OC + chlorine atom ([Cl])", "enthalpy_of_homolysis_kcal_per_mol": 86.3}
{"bond": "C-C", "radicals_formed": "CO[C](NC(C)=O)OC + [CH2]Cl", "enthalpy_of_homolysis_kcal_per_mol": 86.3}
{"bond": "C-C", "radicals_formed": "COC(CCl)(N[C]=O)OC + methyl radical ([CH3])", "enthalpy_of_homolysis_kcal_per_mol": 88.2}
{"bond": "C-O", "radicals_formed": "methyl radical ([CH3]) + COC([O])(CCl)NC(C)=O", "enthalpy_of_homolysis_kcal_per_mol": 89.6}
{"bond": "C-N", "radicals_formed": "CO[C](CCl)OC + CC([NH])=O", "enthalpy_of_homolysis_kcal_per_mol": 94.7}
{"bond": "C-N", "radicals_formed": "COC([NH])(CCl)OC + acetyl radical (C[C]=O)", "enthalpy_of_homolysis_kcal_per_mol": 97.0}
{"bond": "C-H", "radicals_formed": "[CH2]OC(CCl)(NC(C)=O)OC + hydrogen atom ([H])", "enthalpy_of_homolysis_kcal_per_mol": 97.8}
{"bond": "C-H", "radicals_formed": "COC([CH]Cl)(NC(C)=O)OC + hydrogen atom ([H])", "enthalpy_of_homolysis_kcal_per_mol": 99.1}
{"bond": "C-H", "radicals_formed": "[CH2]C(=O)NC(CCl)(OC)OC + hydrogen atom ([H])", "enthalpy_of_homolysis_kcal_per_mol": 100.6}
{"bond": "N-H", "radicals_formed": "COC(CCl)([N]C(C)=O)OC + hydrogen atom ([H])", "enthalpy_of_homolysis_kcal_per_mol": 110.7}

COc1cc(F)no1:

{"bond": "C-O", "radicals_formed": "methyl radical ([CH3]) + [O]c1cc(F)no1", "enthalpy_of_homolysis_kcal_per_mol": 56.9}
{"bond": "C-H", "radicals_formed": "[CH2]Oc1cc(F)no1 + hydrogen atom ([H])", "enthalpy_of_homolysis_kcal_per_mol": 100.2}
{"bond": "C-O", "radicals_formed": "methoxy radical (C[O]) + Fc1c[c]on1", "enthalpy_of_homolysis_kcal_per_mol": 110.3}
{"bond": "C-H", "radicals_formed": "COc1[c]c(F)no1 + hydrogen atom ([H])", "enthalpy_of_homolysis_kcal_per_mol": 123.3}
{"bond": "C-F", "radicals_formed": "COc1c[c]no1 + fluorine atom ([F])", "enthalpy_of_homolysis_kcal_per_mol": 127.3}

CCc1cnccc1CN:

{"bond": "C-N", "radicals_formed": "[CH2]c1ccncc1CC + amino radical ([NH2])", "enthalpy_of_homolysis_kcal_per_mol": 73.4}
{"bond": "C-C", "radicals_formed": "methyl radical ([CH3]) + [CH2]c1cnccc1CN", "enthalpy_of_homolysis_kcal_per_mol": 77.3}
{"bond": "C-H", "radicals_formed": "CCc1cnccc1[CH]N + hydrogen atom ([H])", "enthalpy_of_homolysis_kcal_per_mol": 79.0}
{"bond": "C-H", "radicals_formed": "C[CH]c1cnccc1CN + hydrogen atom ([H])", "enthalpy_of_homolysis_kcal_per_mol": 87.6}
{"bond": "C-C", "radicals_formed": "CCc1[c]ccnc1 + [CH2]N", "enthalpy_of_homolysis_kcal_per_mol": 94.1}
{"bond": "N-H", "radicals_formed": "CCc1cnccc1C[NH] + hydrogen atom ([H])", "enthalpy_of_homolysis_kcal_per_mol": 100.5}
{"bond": "C-H", "radicals_formed": "[CH2]Cc1cnccc1CN + hydrogen atom ([H])", "enthalpy_of_homolysis_kcal_per_mol": 101.6}
{"bond": "C-C", "radicals_formed": "ethyl radical ([CH2]C) + NCc1[c]cncc1", "enthalpy_of_homolysis_kcal_per_mol": 101.9}
{"bond": "C-H", "radicals_formed": "CCc1[c]nccc1CN + hydrogen atom ([H])", "enthalpy_of_homolysis_kcal_per_mol": 106.8}
{"bond": "C-H", "radicals_formed": "CCc1cn[c]cc1CN + hydrogen atom ([H])", "enthalpy_of_homolysis_kcal_per_mol": 107.5}
{"bond": "C-H", "radicals_formed": "CCc1cnc[c]c1CN + hydrogen atom ([H])", "enthalpy_of_homolysis_kcal_per_mol": 112.7}

COC(=O)C1CC(C(C)(C)C)C(=O)O1:

{"bond": "C-C", "radicals_formed": "COC(=O)C1C[CH]C(=O)O1 + tert-butyl radical (C[C](C)C)", "enthalpy_of_homolysis_kcal_per_mol": 82.5}
{"bond": "C-C", "radicals_formed": "COC(=O)C1CC([C](C)C)C(=O)O1 + methyl radical ([CH3])", "enthalpy_of_homolysis_kcal_per_mol": 87.6}
{"bond": "C-H", "radicals_formed": "COC(=O)[C]1CC(C(C)(C)C)C(=O)O1 + hydrogen atom ([H])", "enthalpy_of_homolysis_kcal_per_mol": 88.9}
{"bond": "C-C", "radicals_formed": "CO[C]=O + CC(C)(C)C1C[CH]OC1=O", "enthalpy_of_homolysis_kcal_per_mol": 89.0}
{"bond": "C-O", "radicals_formed": "methyl radical ([CH3]) + CC(C)(C)C1CC(C([O])=O)OC1=O", "enthalpy_of_homolysis_kcal_per_mol": 89.5}
{"bond": "C-H", "radicals_formed": "COC(=O)C1C[C](C(C)(C)C)C(=O)O1 + hydrogen atom ([H])", "enthalpy_of_homolysis_kcal_per_mol": 92.2}
{"bond": "C-H", "radicals_formed": "COC(=O)C1[CH]C(C(C)(C)C)C(=O)O1 + hydrogen atom ([H])", "enthalpy_of_homolysis_kcal_per_mol": 99.1}
{"bond": "C-H", "radicals_formed": "[CH2]OC(=O)C1CC(C(C)(C)C)C(=O)O1 + hydrogen atom ([H])", "enthalpy_of_homolysis_kcal_per_mol": 99.9}
{"bond": "C-O", "radicals_formed": "methoxy radical (C[O]) + CC(C)(C)C1CC([C]=O)OC1=O", "enthalpy_of_homolysis_kcal_per_mol": 100.8}
{"bond": "C-H", "radicals_formed": "[CH2]C(C)(C)C1CC(C(=O)OC)OC1=O + hydrogen atom ([H])", "enthalpy_of_homolysis_kcal_per_mol": 101.8}

BrC=CC1CC1:

{"bond": "C-Br", "radicals_formed": "bromine atom ([Br]) + [CH]=CC1CC1", "enthalpy_of_homolysis_kcal_per_mol": 81.4}
{"bond": "C-H", "radicals_formed": "BrC=C[C]1CC1 + hydrogen atom ([H])", "enthalpy_of_homolysis_kcal_per_mol": 95.4}
{"bond": "C-H", "radicals_formed": "BrC=[C]C1CC1 + hydrogen atom ([H])", "enthalpy_of_homolysis_kcal_per_mol": 105.6}
{"bond": "C-H", "radicals_formed": "Br[C]=CC1CC1 + hydrogen atom ([H])", "enthalpy_of_homolysis_kcal_per_mol": 109.4}
{"bond": "C-H", "radicals_formed": "BrC=CC1[CH]C1 + hydrogen atom ([H])", "enthalpy_of_homolysis_kcal_per_mol": 109.4}
{"bond": "C-C", "radicals_formed": "[CH]=CBr + [CH]1CC1", "enthalpy_of_homolysis_kcal_per_mol": 110.8}

C=COCC(=C)C#N:

{"bond": "C-O", "radicals_formed": "C=C[O] + [CH2]C(=C)C#N", "enthalpy_of_homolysis_kcal_per_mol": 51.7}
{"bond": "C-H", "radicals_formed": "C=CO[CH]C(=C)C#N + hydrogen atom ([H])", "enthalpy_of_homolysis_kcal_per_mol": 83.5}
{"bond": "C-C", "radicals_formed": "[CH2]OC=C + C=[C]C#N", "enthalpy_of_homolysis_kcal_per_mol": 94.6}
{"bond": "C-O", "radicals_formed": "vinyl radical ([CH]=C) + C=C(C#N)C[O]", "enthalpy_of_homolysis_kcal_per_mol": 100.8}
{"bond": "C-H", "radicals_formed": "C=[C]OCC(=C)C#N + hydrogen atom ([H])", "enthalpy_of_homolysis_kcal_per_mol": 110.6}
{"bond": "C-H", "radicals_formed": "[CH]=COCC(=C)C#N + hydrogen atom ([H])", "enthalpy_of_homolysis_kcal_per_mol": 113.6}
{"bond": "C-H", "radicals_formed": "[CH]=C(C#N)COC=C + hydrogen atom ([H])", "enthalpy_of_homolysis_kcal_per_mol": 114.3}
{"bond": "C-C", "radicals_formed": "C=[C]COC=C + [C]#N", "enthalpy_of_homolysis_kcal_per_mol": 130.3}

O=C(O)Cc1nccc(Br)n1:

{"bond": "C-Br", "radicals_formed": "O=C(O)Cc1n[c]ccn1 + bromine atom ([Br])", "enthalpy_of_homolysis_kcal_per_mol": 76.8}
{"bond": "C-C", "radicals_formed": "O=[C]O + [CH2]c1nccc(Br)n1", "enthalpy_of_homolysis_kcal_per_mol": 81.6}
{"bond": "C-H", "radicals_formed": "O=C(O)[CH]c1nccc(Br)n1 + hydrogen atom ([H])", "enthalpy_of_homolysis_kcal_per_mol": 88.0}
{"bond": "C-C", "radicals_formed": "[CH2]C(=O)O + Brc1ccn[c]n1", "enthalpy_of_homolysis_kcal_per_mol": 97.8}
{"bond": "C-H", "radicals_formed": "O=C(O)Cc1n[c]cc(Br)n1 + hydrogen atom ([H])", "enthalpy_of_homolysis_kcal_per_mol": 107.5}
{"bond": "C-O", "radicals_formed": "O=[C]Cc1nccc(Br)n1 + hydroxyl radical ([OH])", "enthalpy_of_homolysis_kcal_per_mol": 109.1}
{"bond": "O-H", "radicals_formed": "[O]C(=O)Cc1nccc(Br)n1 + hydrogen atom ([H])", "enthalpy_of_homolysis_kcal_per_mol": 110.3}
{"bond": "C-H", "radicals_formed": "O=C(O)Cc1nc[c]c(Br)n1 + hydrogen atom ([H])", "enthalpy_of_homolysis_kcal_per_mol": 115.9}